Heats of reaction, calculated (isolated molecules, 298.15 K, ±0.7 kcal/mol)

reaction,type,reaction enthalpy (kcal/mol),Gibbs energy of reaction (kcal/mol)
CS(=O)(=O)c1nc([N+](=O)[O-])c([N+](=O)[O-])[nH]1 + O → CS(=O)(=O)c1nc([N+](=O)[O-])c[nH]1 + O[N+](=O)[O-],reverse of the nitration of the aromatic ring with nitric acid,15.2,13.9
CS(=O)(=O)c1nc(N)c[nH]1 + 2 O → CS(=O)(=O)c1nc([N+](=O)[O-])c[nH]1 + 3 [H][H],reverse of the reduction of the nitro group with hydrogen,114.2,111.1
CSc1c[nH]c(Cl)n1 + Br → CSc1c[nH]c(Br)n1 + Cl,reverse of the exchange of bromine for chlorine,-0.8,-0.8
ClCSc1c[nH]c(Br)n1 + Cl → CSc1c[nH]c(Br)n1 + ClCl,reverse of the chlorination of a saturated carbon,27.6,26.6
CSc1nc(C(C)(C)C)[nH]c1[N+](=O)[O-] + O → CSc1c[nH]c(C(C)(C)C)n1 + O[N+](=O)[O-],reverse of the nitration of the aromatic ring with nitric acid,31.5,29.5
CSc1nc(C(C)(C)C)[nH]c1Cl + Cl → CSc1c[nH]c(C(C)(C)C)n1 + ClCl,reverse of the chlorination of the aromatic ring,25.9,25.4
NC(=O)c1nc(SCCl)c[nH]1 + Cl → CSc1c[nH]c(C(N)=O)n1 + ClCl,reverse of the chlorination of a saturated carbon,27.5,26.5
CSc1nc(C(N)=O)[nH]c1[N+](=O)[O-] + O → CSc1c[nH]c(C(N)=O)n1 + O[N+](=O)[O-],reverse of the nitration of the aromatic ring with nitric acid,27.7,25.9
CSc1nc(C)[nH]c1[N+](=O)[O-] + O → CSc1c[nH]c(C)n1 + O[N+](=O)[O-],reverse of the nitration of the aromatic ring with nitric acid,31.0,29.1
Cc1nc(S(C)=O)c[nH]1 + O → CSc1c[nH]c(C)n1 + OO,reverse of the oxidation of the sulfur atom with hydrogen peroxide,51.0,49.3
CN + CSc1c[nH]c(C)n1 → CSc1c[nH]c(CN)n1 + C,reverse of the exchange of groups with methane,-5.8,-3.1
NCc1nc(SCCl)c[nH]1 + Cl → CSc1c[nH]c(CN)n1 + ClCl,reverse of the chlorination of a saturated carbon,28.1,27.2